Reaction enthalpies from bond strengths (computed, isolated molecules, 298.15 K, bond dissociation enthalpies in kcal/mol, ±0.5 kcal/mol):

CC(Cl)CCBr + bromine, BrBr → BrCBr + CC(Cl)CBr: ΔH 0.3 kcal/mol
  broken: C-C in CC(Cl)CCBr 90.2, Br-Br in bromine, BrBr 46.0
  formed: C-Br in BrCBr 65.5, C-Br in CC(Cl)CBr 70.4

CC(Cl)CCC(=O)O + methane, C → chloromethane, CCl + CCCCC(=O)O: ΔH 8.6 kcal/mol
  broken: Cl-C in CC(Cl)CCC(=O)O 86.4, C-H in methane, C 104.7
  formed: Cl-C in chloromethane, CCl 83.6, C-H in CCCCC(=O)O 98.9

CC(Cl)CCC(N)=O + hydrogen fluoride, F → CC(Cl)CF + acetamide, CC(N)=O: ΔH 13.7 kcal/mol
  broken: C-C in CC(Cl)CCC(N)=O 87.8, F-H in hydrogen fluoride, F 136.3
  formed: C-F in CC(Cl)CF 111.9, C-H in acetamide, CC(N)=O 98.5

CC(Cl)CCN(C)C + hydrogen, [H][H] → chloroethane, CCCl + CCN(C)C: ΔH -5.9 kcal/mol
  broken: C-C in CC(Cl)CCN(C)C 88.5, H-H in hydrogen, [H][H] 104.1
  formed: C-H in chloroethane, CCCl 97.4, C-H in CCN(C)C 101.1

CC(Cl)CCS + hydrogen fluoride, F → FC(Cl)CCS + methane, C: ΔH 9.2 kcal/mol
  broken: C-C in CC(Cl)CCS 89.2, F-H in hydrogen fluoride, F 136.3
  formed: C-F in FC(Cl)CCS 111.6, C-H in methane, C 104.7

CC(F)CCBr + hydrogen, [H][H] → CCF + bromoethane, CCBr: ΔH -5.3 kcal/mol
  broken: C-C in CC(F)CCBr 89.4, H-H in hydrogen, [H][H] 104.1
  formed: C-H in CCF 99.2, C-H in bromoethane, CCBr 99.6